# Conformers, computed (isolated molecules, atoms numbered as in the SMILES, hydrogens last, ±0.1 kcal/mol)

## C[Si](C)(C)C(=N)C[SiH3]

conformer: shape, ΔE (kcal/mol)
1: C1-Si2-C5-N6 6°; Si2-C5-C7-Si8 103°, 0.00
2: C1-Si2-C5-N6 -45°; Si2-C5-C7-Si8 81°, 0.30

## C[Si](C)(C)CC(=N)B(O)O

1: C1-Si2-C5-C6 -173°; Si2-C5-C6-N7 -89°; C5-C6-B8-O9 4°; C6-B8-O9-H23 179°; C6-B8-O10-H24 -1°; hydrogen bond O10-H···N7 2.19 Å, 0.00
2: C1-Si2-C5-C6 -175°; Si2-C5-C6-N7 -88°; C5-C6-B8-O9 4°; C6-B8-O9-H23 -1°; C6-B8-O10-H24 -1°; hydrogen bond O10-H···N7 2.16 Å, 3.58
3: C1-Si2-C5-C6 71°; Si2-C5-C6-N7 -87°; C5-C6-B8-O9 -174°; C6-B8-O9-H23 -179°; C6-B8-O10-H24 -1°, 4.98